## Conformers (computed, isolated molecules, atoms numbered as in the SMILES, hydrogens last, ±0.4 kJ/mol)

### CN(C)CNS(=O)(=O)CC(N)=O

conformer	shape	relative energy (kJ/mol)
1	C1-N2-C4-N5 -75°; N2-C4-N5-S6 -70°; C4-N5-S6-O7 -167°; N5-S6-C9-C10 68°; S6-C9-C10-N11 116°	0.00
2	C1-N2-C4-N5 62°; N2-C4-N5-S6 119°; C4-N5-S6-O7 145°; N5-S6-C9-C10 -52°; S6-C9-C10-N11 -55°; hydrogen bond N11-H···O7 2.12 Å	3.79
3	C1-N2-C4-N5 63°; N2-C4-N5-S6 124°; C4-N5-S6-O7 -178°; N5-S6-C9-C10 52°; S6-C9-C10-N11 64°; hydrogen bond N11-H···O7 2.21 Å	3.89
4	C1-N2-C4-N5 -72°; N2-C4-N5-S6 165°; C4-N5-S6-O7 24°; N5-S6-C9-C10 -53°; S6-C9-C10-N11 -57°; hydrogen bond N11-H···O8 2.14 Å	7.27

### C=CC[C@H]1COC(=O)[C@H]1CC(C)=O

conformer	shape	relative energy (kJ/mol)
1	C1-C2-C3-C4 -116°; C2-C3-C4-C5 67°; C7-C9-C10-C11 -174°; C9-C10-C11-C12 -177°	0.00
2	C1-C2-C3-C4 133°; C2-C3-C4-C5 168°; C7-C9-C10-C11 -173°; C9-C10-C11-C12 -175°	1.41
3	C1-C2-C3-C4 117°; C2-C3-C4-C5 -51°; C7-C9-C10-C11 -170°; C9-C10-C11-C12 179°	4.43
4	C1-C2-C3-C4 109°; C2-C3-C4-C5 65°; C7-C9-C10-C11 -174°; C9-C10-C11-C12 -179°	4.51

### C=CC[C@H]1COC(=O)[C@@H]1CC(C)=O

conformer	shape	relative energy (kJ/mol)
1	C1-C2-C3-C4 -118°; C2-C3-C4-C5 60°; C7-C9-C10-C11 157°; C9-C10-C11-C12 174°	0.00
2	C1-C2-C3-C4 -116°; C2-C3-C4-C5 63°; C7-C9-C10-C11 73°; C9-C10-C11-C12 -132°	1.37
3	C1-C2-C3-C4 121°; C2-C3-C4-C5 176°; C7-C9-C10-C11 -56°; C9-C10-C11-C12 172°	1.46
4	C1-C2-C3-C4 -115°; C2-C3-C4-C5 68°; C7-C9-C10-C11 171°; C9-C10-C11-C12 -177°	2.53
5	C1-C2-C3-C4 10°; C2-C3-C4-C5 68°; C7-C9-C10-C11 154°; C9-C10-C11-C12 175°	3.38

### C=CCC(=O)CC(=O)CC

conformer	shape	relative energy (kJ/mol)
1	C1-C2-C3-C4 -113°; C2-C3-C4-O5 -104°; C3-C4-C6-C7 86°; C4-C6-C7-O8 -88°; C6-C7-C9-C10 -172°	0.00
2	C1-C2-C3-C4 -115°; C2-C3-C4-O5 -74°; C3-C4-C6-C7 -54°; C4-C6-C7-O8 97°; C6-C7-C9-C10 172°	0.27
3	C1-C2-C3-C4 -128°; C2-C3-C4-O5 -12°; C3-C4-C6-C7 -86°; C4-C6-C7-O8 85°; C6-C7-C9-C10 173°	0.35
4	C1-C2-C3-C4 111°; C2-C3-C4-O5 140°; C3-C4-C6-C7 -51°; C4-C6-C7-O8 -24°; C6-C7-C9-C10 176°	2.07
5	C1-C2-C3-C4 114°; C2-C3-C4-O5 96°; C3-C4-C6-C7 -78°; C4-C6-C7-O8 7°; C6-C7-C9-C10 -180°	4.27

### C=C(C(C)C)C1CC1

conformer	shape	relative energy (kJ/mol)
1	C1-C2-C3-C4 -113°; C1-C2-C6-C7 -85°	0.00
2	C1-C2-C3-C4 -12°; C1-C2-C6-C7 99°	0.70

### CC(=O)NC(F)(F)c1ccc(Br)[nH]1

conformer	shape	relative energy (kJ/mol)
1	C1-C2-N4-C5 170°; C2-N4-C5-F6 -173°; N4-C5-C8-C9 121°; hydrogen bond N13-H···O3 1.95 Å	0.00
2	C1-C2-N4-C5 -13°; C2-N4-C5-F6 -60°; N4-C5-C8-C9 -41°	8.75
3	C1-C2-N4-C5 -17°; C2-N4-C5-F6 -174°; N4-C5-C8-C9 -140°	10.13
4	C1-C2-N4-C5 9°; C2-N4-C5-F6 -59°; N4-C5-C8-C9 -78°	12.19